Relaxed molecules, computed positions (Å). Atoms in no particular order

17
C6H7BrO3
O 0.288 0.762 -1.736
O -1.131 -0.577 1.967
C -1.790 0.209 0.966
H -1.437 1.230 0.880
H 1.399 -0.965 -1.909
H -0.369 -1.164 -1.932
C 0.461 -0.638 -1.467
C 0.478 -0.759 0.058
C 0.654 1.503 -0.664
C -0.924 -0.912 0.601
Br 3.041 0.478 0.387
O 0.587 2.694 -0.636
H -1.409 -1.834 0.297
H -2.862 0.080 0.921
C 1.101 0.566 0.448
H 0.836 0.933 1.432
H 1.078 -1.606 0.387

Bonds of each atom but hydrogen, with their lengths:
O1: C7 1.436, C9 1.354
O2: C3 1.433, C10 1.422
C3: O2 1.433, H4 1.084, C10 1.463, H14 1.081
C7: O1 1.436, H5 1.087, H6 1.087, C8 1.530
C8: C7 1.530, C10 1.511, C15 1.515, H17 1.089
C9: O1 1.354, O12 1.193, C15 1.521
C10: O2 1.422, C3 1.463, C8 1.511, H13 1.085
Br11: C15 1.943
O12: C9 1.193
C15: C8 1.515, C9 1.521, Br11 1.943, H16 1.083

Double bond: C9=O12

SMILES: O=C1OC[C@H]([C@@H]2CO2)[C@H]1Br

Atoms in the order of the SMILES: O12, C9, O1, C7, C8, C10, C3, O2, C15, Br11

---

26
C10H10F3NOS
C -0.672 -1.061 1.707
C -1.335 0.624 -0.033
H 1.903 -2.978 -1.478
C -1.128 1.800 -0.744
H 1.700 2.856 0.798
H 1.387 -4.050 -0.164
F 0.051 4.945 -0.371
F -0.619 4.044 -2.209
H -2.186 -0.001 -0.270
H 1.325 0.761 2.053
H -0.962 -4.428 -0.961
C -0.033 2.599 -0.442
C -0.458 0.235 0.979
C 0.636 1.052 1.270
C 0.210 3.885 -1.175
C 1.070 -3.264 -0.842
N 0.655 -2.127 -0.065
S -0.209 -3.932 -1.950
C -0.159 -2.314 1.006
C 0.851 2.228 0.567
F 1.460 3.949 -1.651
H 0.690 -1.215 -0.486
O -0.448 -3.423 1.417
H -1.732 -1.235 1.887
H -0.186 -1.040 2.683
H -1.811 2.092 -1.527

Bonds of each atom but hydrogen, with their lengths:
C1: C13 1.502, C19 1.525, H24 1.089, H25 1.091
C2: C4 1.390, H9 1.082, C13 1.394
C4: C2 1.390, C12 1.389, H26 1.079
F7: C15 1.340
F8: C15 1.335
C12: C4 1.389, C15 1.500, C20 1.392
C13: C1 1.502, C2 1.394, C14 1.396
C14: H10 1.083, C13 1.396, C20 1.387
C15: F7 1.340, F8 1.335, C12 1.500, F21 1.339
C16: H3 1.086, H6 1.085, N17 1.438, S18 1.819
N17: C16 1.438, C19 1.358, H22 1.005
S18: H11 1.338, C16 1.819
C19: C1 1.525, N17 1.358, O23 1.218
C20: H5 1.081, C12 1.392, C14 1.387
F21: C15 1.339
O23: C19 1.218

Double bond: C19=O23
Aromatic bonds: C2:C4, C2:C13, C4:C12, C12:C20, C13:C14, C14:C20

SMILES: O=C(Cc1ccc(C(F)(F)F)cc1)NCS

Atoms in the order of the SMILES: O23, C19, C1, C13, C14, C20, C12, C15, F21, F8, F7, C4, C2, N17, C16, S18

---

18
C7H5F3O3
C 1.053 -0.308 -2.777
O 0.196 -0.129 -1.744
C -2.061 -0.440 2.580
F -3.020 -1.221 2.060
C 0.260 0.533 0.587
H 3.068 0.632 -0.374
C 2.265 0.343 -1.028
H -1.515 -0.633 0.200
H -1.674 1.083 -0.147
O -1.828 0.639 1.820
O 0.859 0.877 1.579
C 0.951 0.270 -0.676
C -1.252 0.365 0.553
C 2.329 -0.035 -2.399
H 0.613 -0.629 -3.702
F -2.460 -0.034 3.767
F -0.985 -1.216 2.725
H 3.203 -0.097 -3.022

Bonds of each atom but hydrogen, with their lengths:
C1: O2 1.354, C14 1.359, H15 1.073
O2: C1 1.354, C12 1.367
C3: F4 1.342, O10 1.340, F16 1.316, F17 1.335
F4: C3 1.342
C5: O11 1.209, C12 1.463, C13 1.522
C7: H6 1.075, C12 1.362, C14 1.424
O10: C3 1.340, C13 1.418
O11: C5 1.209
C12: O2 1.367, C5 1.463, C7 1.362
C13: C5 1.522, H8 1.091, H9 1.088, O10 1.418
C14: C1 1.359, C7 1.424, H18 1.075
F16: C3 1.316
F17: C3 1.335

Double bond: C5=O11
Aromatic bonds: C1:O2, C1:C14, O2:C12, C7:C12, C7:C14

SMILES: O=C(COC(F)(F)F)c1ccco1

Atoms in the order of the SMILES: O11, C5, C13, O10, C3, F4, F17, F16, C12, C7, C14, C1, O2

---

25
C10H10O5
C -1.423 0.860 -1.315
H 2.501 -1.758 0.261
H 2.586 2.415 -0.515
H -0.505 2.945 -1.775
H 0.489 0.777 2.086
C -2.154 -0.438 -1.314
C 0.105 -0.199 1.848
O -0.080 0.656 -1.404
C 1.956 1.541 -0.590
O 0.464 2.863 -1.816
C 1.767 -1.001 -0.012
O -1.921 1.954 -1.230
O 3.555 0.405 0.637
H 1.416 -1.202 -1.025
H -3.198 -0.262 -1.550
C -1.107 -2.070 1.828
H -1.702 -1.132 -2.016
H -1.766 -2.912 1.938
C 2.493 0.334 0.045
O -0.118 -2.205 0.898
C -1.022 -0.864 2.436
H -1.671 -0.493 3.210
C 0.793 1.711 -1.235
C 0.615 -1.054 0.926
H -2.073 -0.866 -0.314

Bonds of each atom but hydrogen, with their lengths:
C1: C6 1.490, O8 1.361, O12 1.205
C6: C1 1.490, H15 1.085, H17 1.086, H25 1.091
C7: H5 1.075, C21 1.435, C24 1.357
O8: C1 1.361, C23 1.380
C9: H3 1.080, C19 1.466, C23 1.341
O10: H4 0.973, C23 1.332
C11: H2 1.089, H14 1.091, C19 1.521, C24 1.487
O12: C1 1.205
O13: C19 1.218
C16: H18 1.075, O20 1.364, C21 1.353
C19: C9 1.466, C11 1.521, O13 1.218
O20: C16 1.364, C24 1.365
C21: C7 1.435, C16 1.353, H22 1.076
C23: O8 1.380, C9 1.341, O10 1.332
C24: C7 1.357, C11 1.487, O20 1.365

Double bonds: C1=O12, C9=C23, O13=C19
Aromatic bonds: C7:C21, C7:C24, C16:O20, C16:C21, O20:C24

SMILES: CC(=O)O/C(O)=C\C(=O)Cc1ccco1

Atoms in the order of the SMILES: C6, C1, O12, O8, C23, O10, C9, C19, O13, C11, C24, C7, C21, C16, O20